## Dissociation curves (calculated, gas phase, molecules kept rigid in the shapes that they have in contact, zero with the same shapes far apart, from a machine-learned potential, ±0.1 kcal/mol)

### N#Cc1ccccc1 and c1ccc2[nH]ccc2c1, N···N

{"distance_angstrom": 2.71, "interaction_energy_kcal_per_mol": -5.3}
{"distance_angstrom": 2.91, "interaction_energy_kcal_per_mol": -7.8}
{"distance_angstrom": 3.11, "interaction_energy_kcal_per_mol": -8.4}
{"distance_angstrom": 3.31, "interaction_energy_kcal_per_mol": -8.1}
{"distance_angstrom": 3.51, "interaction_energy_kcal_per_mol": -7.3}
{"distance_angstrom": 3.81, "interaction_energy_kcal_per_mol": -6.0}
{"distance_angstrom": 4.11, "interaction_energy_kcal_per_mol": -4.8}
{"distance_angstrom": 4.61, "interaction_energy_kcal_per_mol": -3.2}
{"distance_angstrom": 5.11, "interaction_energy_kcal_per_mol": -2.2}
{"distance_angstrom": 6.11, "interaction_energy_kcal_per_mol": -1.1}
{"distance_angstrom": 7.11, "interaction_energy_kcal_per_mol": -0.6}
{"distance_angstrom": 9.11, "interaction_energy_kcal_per_mol": -0.3}

### CC=C=CSC and NC=O, S···H

{"distance_angstrom": 2.19, "interaction_energy_kcal_per_mol": -2.7}
{"distance_angstrom": 2.39, "interaction_energy_kcal_per_mol": -5.2}
{"distance_angstrom": 2.59, "interaction_energy_kcal_per_mol": -5.8}
{"distance_angstrom": 2.79, "interaction_energy_kcal_per_mol": -5.5}
{"distance_angstrom": 2.99, "interaction_energy_kcal_per_mol": -4.8}
{"distance_angstrom": 3.29, "interaction_energy_kcal_per_mol": -3.7}
{"distance_angstrom": 3.59, "interaction_energy_kcal_per_mol": -2.8}
{"distance_angstrom": 4.09, "interaction_energy_kcal_per_mol": -1.8}
{"distance_angstrom": 4.59, "interaction_energy_kcal_per_mol": -1.2}
{"distance_angstrom": 5.59, "interaction_energy_kcal_per_mol": -0.5}
{"distance_angstrom": 6.59, "interaction_energy_kcal_per_mol": -0.3}
{"distance_angstrom": 8.59, "interaction_energy_kcal_per_mol": -0.1}

### [SiH3]N1CCCO1 and CCO, N···H

{"distance_angstrom": 1.56, "interaction_energy_kcal_per_mol": -2.9}
{"distance_angstrom": 1.76, "interaction_energy_kcal_per_mol": -7.4}
{"distance_angstrom": 1.96, "interaction_energy_kcal_per_mol": -8.4}
{"distance_angstrom": 2.16, "interaction_energy_kcal_per_mol": -7.8}
{"distance_angstrom": 2.36, "interaction_energy_kcal_per_mol": -6.8}
{"distance_angstrom": 2.66, "interaction_energy_kcal_per_mol": -5.1}
{"distance_angstrom": 2.96, "interaction_energy_kcal_per_mol": -3.8}
{"distance_angstrom": 3.46, "interaction_energy_kcal_per_mol": -2.3}
{"distance_angstrom": 3.96, "interaction_energy_kcal_per_mol": -1.4}
{"distance_angstrom": 4.96, "interaction_energy_kcal_per_mol": -0.6}
{"distance_angstrom": 5.96, "interaction_energy_kcal_per_mol": -0.3}
{"distance_angstrom": 7.96, "interaction_energy_kcal_per_mol": -0.1}

### C#CCC(N)=O and CCl, H···Cl

{"distance_angstrom": 2.08, "interaction_energy_kcal_per_mol": -2.3}
{"distance_angstrom": 2.28, "interaction_energy_kcal_per_mol": -5.3}
{"distance_angstrom": 2.48, "interaction_energy_kcal_per_mol": -6.0}
{"distance_angstrom": 2.68, "interaction_energy_kcal_per_mol": -5.6}
{"distance_angstrom": 2.88, "interaction_energy_kcal_per_mol": -4.9}
{"distance_angstrom": 3.18, "interaction_energy_kcal_per_mol": -3.8}
{"distance_angstrom": 3.48, "interaction_energy_kcal_per_mol": -2.8}
{"distance_angstrom": 3.98, "interaction_energy_kcal_per_mol": -1.8}
{"distance_angstrom": 4.48, "interaction_energy_kcal_per_mol": -1.2}
{"distance_angstrom": 5.48, "interaction_energy_kcal_per_mol": -0.6}
{"distance_angstrom": 6.48, "interaction_energy_kcal_per_mol": -0.3}
{"distance_angstrom": 8.48, "interaction_energy_kcal_per_mol": -0.1}

### C[C@@H](Br)CO and CN(C)C, C···N

{"distance_angstrom": 2.98, "interaction_energy_kcal_per_mol": -2.6}
{"distance_angstrom": 3.18, "interaction_energy_kcal_per_mol": -4.8}
{"distance_angstrom": 3.38, "interaction_energy_kcal_per_mol": -5.3}
{"distance_angstrom": 3.58, "interaction_energy_kcal_per_mol": -5.0}
{"distance_angstrom": 3.78, "interaction_energy_kcal_per_mol": -4.4}
{"distance_angstrom": 4.08, "interaction_energy_kcal_per_mol": -3.4}
{"distance_angstrom": 4.38, "interaction_energy_kcal_per_mol": -2.6}
{"distance_angstrom": 4.88, "interaction_energy_kcal_per_mol": -1.6}
{"distance_angstrom": 5.38, "interaction_energy_kcal_per_mol": -1.0}
{"distance_angstrom": 6.38, "interaction_energy_kcal_per_mol": -0.5}
{"distance_angstrom": 7.38, "interaction_energy_kcal_per_mol": -0.2}
{"distance_angstrom": 9.38, "interaction_energy_kcal_per_mol": -0.1}

### C[SiH2][SiH3] and N, Si···N

{"distance_angstrom": 3.21, "interaction_energy_kcal_per_mol": -1.7}
{"distance_angstrom": 3.41, "interaction_energy_kcal_per_mol": -2.6}
{"distance_angstrom": 3.61, "interaction_energy_kcal_per_mol": -2.8}
{"distance_angstrom": 3.81, "interaction_energy_kcal_per_mol": -2.6}
{"distance_angstrom": 4.01, "interaction_energy_kcal_per_mol": -2.4}
{"distance_angstrom": 4.31, "interaction_energy_kcal_per_mol": -1.9}
{"distance_angstrom": 4.61, "interaction_energy_kcal_per_mol": -1.4}
{"distance_angstrom": 5.11, "interaction_energy_kcal_per_mol": -0.9}
{"distance_angstrom": 5.61, "interaction_energy_kcal_per_mol": -0.6}
{"distance_angstrom": 6.61, "interaction_energy_kcal_per_mol": -0.3}
{"distance_angstrom": 7.61, "interaction_energy_kcal_per_mol": -0.1}
{"distance_angstrom": 9.61, "interaction_energy_kcal_per_mol": 0.0}